# Calculated conformers (isolated molecules, atoms numbered as in the SMILES, hydrogens last, ±0.4 kJ/mol)

## CC(C)[C@H]1CC[C@@H]2COCS[C@@H]2NC1

{"conformer": "1", "shape": "C1-C2-C4-C5 177°", "relative_energy_kj_per_mol": 0.00}
{"conformer": "2", "shape": "C1-C2-C4-C5 56°", "relative_energy_kj_per_mol": 1.53}
{"conformer": "3", "shape": "C1-C2-C4-C5 -62°", "relative_energy_kj_per_mol": 5.46}
{"conformer": "4", "shape": "C1-C2-C4-C5 60°", "relative_energy_kj_per_mol": 7.95}
{"conformer": "5", "shape": "C1-C2-C4-C5 -64°", "relative_energy_kj_per_mol": 8.50}

## CC(C)[C@H]1CC[C@H]2CSC[C@H]2N1C=O

{"conformer": "1", "shape": "C1-C2-C4-C5 71°; C11-N12-C13-O14 -180°", "relative_energy_kj_per_mol": 0.00}
{"conformer": "2", "shape": "C1-C2-C4-C5 -31°; C11-N12-C13-O14 176°", "relative_energy_kj_per_mol": 17.15}
{"conformer": "3", "shape": "C1-C2-C4-C5 -63°; C11-N12-C13-O14 -166°", "relative_energy_kj_per_mol": 18.45}
{"conformer": "4", "shape": "C1-C2-C4-C5 -171°; C11-N12-C13-O14 6°", "relative_energy_kj_per_mol": 20.10}

## CC(C)[C@H]1CC[C@H]2CSC[C@@H]2N1C=O

{"conformer": "1", "shape": "C1-C2-C4-C5 66°; C11-N12-C13-O14 176°", "relative_energy_kj_per_mol": 0.00}
{"conformer": "2", "shape": "C1-C2-C4-C5 59°; C11-N12-C13-O14 -3°", "relative_energy_kj_per_mol": 4.50}
{"conformer": "3", "shape": "C1-C2-C4-C5 -50°; C11-N12-C13-O14 173°", "relative_energy_kj_per_mol": 11.80}
{"conformer": "4", "shape": "C1-C2-C4-C5 180°; C11-N12-C13-O14 -177°", "relative_energy_kj_per_mol": 14.31}